**Bonds broken and formed, calculated (gas phase, 298.15 K, bond dissociation enthalpies in kJ/mol, ±2 kJ/mol)**

CC(C)(C)N1CCOC(O)C1 + C -> CN1CCOC(O)C1 + CC(C)C
Broken: N-C in CC(C)(C)N1CCOC(O)C1 326, C-H in C 438
Formed: N-C in CN1CCOC(O)C1 342, C-H in CC(C)C 405
ΔH = 764 - 747 = 17 kJ/mol

CC(C)(C)N1CCOC(S(C)(=O)=O)C1 + F -> CC(C)(C)F + CS(=O)(=O)C1CNCCO1
Broken: C-N in CC(C)(C)N1CCOC(S(C)(=O)=O)C1 324, F-H in F 570
Formed: C-F in CC(C)(C)F 489, N-H in CS(=O)(=O)C1CNCCO1 400
ΔH = 894 - 889 = 5 kJ/mol

CC(C)(C)N1CCOC(S)C1 + ClCl -> CC(C)(C)N1CC(S)OCC1Cl + Cl
Broken: C-H in CC(C)(C)N1CCOC(S)C1 383, Cl-Cl in ClCl 242
Formed: C-Cl in CC(C)(C)N1CC(S)OCC1Cl 340, H-Cl in Cl 431
ΔH = 625 - 771 = -146 kJ/mol